Calculated electron affinities of radicals (isolated molecules, 298.15 K, ±2 kJ/mol)

radical: anion | electron affinity (kJ/mol)
- CC(C)(C)C[C](O)C(=O)NCN: CC(C)(C)C[C-](O)C(=O)NCN | 110
- [NH]C1COC(Br)C1: [NH-]C1COC(Br)C1 | 140
- COC(=O)[CH]NC(=O)Cc1ccccc1: COC(=O)[CH-]NC(=O)Cc1ccccc1 | 163
- CC(C)(C)CC(O)C(=O)NC[NH]: CC(C)(C)CC(O)C(=O)NC[NH-] | 163
- COC(=O)CNC(=O)[CH]c1ccccc1: COC(=O)CNC(=O)[CH-]c1ccccc1 | 175
- [CH2]C(=O)OC1C=CC=C1: [CH2-]C(=O)OC1C=CC=C1 | 184
- CC(=O)CC([NH])(O)CCCl: CC(=O)CC([NH-])(O)CCCl | 192
- CCC1=C[N]C(OC)=N1: CCc1c[n-]c(OC)n1 | 208
- C=C[C](C=O)OC=COC(F)(F)F: C=C[C-](C=O)OC=COC(F)(F)F | 222
- FC(F)(F)COC[S]: FC(F)(F)COC[S-] | 253
- CC(=O)[CH]C(N)(O)CCCl: CC(=O)[CH-]C(N)(O)CCCl | 257
- [CH2]C(=O)CC(N)(O)CCCl: [CH2-]C(=O)CC(N)(O)CCCl | 259
- N#Cc1ccc([O])o1: N#Cc1ccc([O-])o1 | 261
- CC(C)(C)CC([O])C(=O)NCN: CC(C)(C)CC([O-])C(=O)NCN | 271
- CC(=O)CC(N)([O])CCCl: CC(=O)CC(N)([O-])CCCl | 279
- COC(=O)C[N]C(=O)Cc1ccccc1: COC(=O)C[N-]C(=O)Cc1ccccc1 | 300
- CC(C)(C)CC(O)C(=O)[N]CN: CC(C)(C)CC(O)C(=O)[N-]CN | 313